# Bonds broken and formed, calculated (isolated molecules, 298.15 K, bond dissociation enthalpies in kcal/mol, machine-learned potential, ±0.6 kcal/mol)

CC(=O)OC1CC(C(F)(F)F)OC1=O + F → CC(=O)OC1CC(F)OC1=O + FC(F)F; broken C-C in CC(=O)OC1CC(C(F)(F)F)OC1=O 95.6, F-H in F 136.3; formed C-F in CC(=O)OC1CC(F)OC1=O 117.4, C-H in FC(F)F 106.6; ΔH 231.9 - 224.0 = 7.9 kcal/mol